Geometry (calculated, isolated molecules, Å, at the energy minimum)

30
C15H13NO
H 1.23 -1.41 -3.48
C -1.26 2.10 1.89
H -1.01 -2.37 -0.24
C -0.55 -1.50 -0.72
H -1.02 -1.39 -1.70
H -0.32 -6.03 -0.74
H -2.11 1.46 1.77
O 0.84 -1.72 -0.87
C -0.02 1.74 1.35
C -0.78 -0.28 0.09
H 2.25 -2.85 -1.69
H -0.28 -4.06 -3.77
H 2.04 2.31 1.15
C 0.83 -2.37 -3.19
H -0.07 -2.74 -5.05
H 1.79 4.42 2.42
C -1.40 3.28 2.60
C 0.94 3.77 2.27
C 1.07 2.59 1.56
C 1.17 -2.77 -1.78
C -0.30 4.13 2.79
N -0.58 6.34 4.10
H -2.36 3.56 3.01
H -1.83 -0.04 0.26
C -0.46 5.35 3.52
H 1.21 0.25 0.35
C 0.10 -5.11 -1.04
C 0.19 0.51 0.57
C 0.12 -3.10 -4.05
C 0.58 -4.05 -1.38

Structure: C#C[C@@H](C=C)OC/C=C/c1ccc(C#N)cc1

30
C11H14N2O3
O -0.94 2.12 0.10
C -0.74 -0.70 2.64
C -1.01 -0.72 0.23
N 0.25 -2.27 -1.13
H 0.55 -2.22 3.42
H 1.13 -2.77 -1.09
C -1.28 -0.18 1.48
H 0.47 0.66 -1.59
H 3.46 1.55 -2.32
H -0.98 -0.25 3.60
C -2.90 3.08 1.12
H 1.14 -3.14 1.21
H -1.47 -0.28 -0.64
H -3.04 3.20 2.19
H -3.85 2.75 0.70
C 0.24 -1.35 -2.24
N 0.96 -0.11 -2.01
H -2.59 4.01 0.66
H 3.74 0.90 -0.71
C 2.98 1.12 -1.45
H 0.70 -1.86 -3.09
H 2.27 1.85 -1.04
C 2.31 -0.17 -1.85
H -0.78 -1.10 -2.51
C -1.87 2.02 0.85
C 0.11 -1.79 2.53
O -2.14 0.91 1.59
C -0.11 -1.78 0.12
O 2.94 -1.19 -2.06
C 0.44 -2.32 1.29

Structure: CC(=O)NCNc1cccc(OC(C)=O)c1

21
C6H10BNO3
C 0.15 0.21 0.31
C -0.80 0.72 1.34
H -1.73 0.17 1.33
H -1.32 1.91 -1.48
N 1.03 -0.23 -1.73
O 3.35 -1.57 1.53
H 3.58 -1.67 0.61
H -2.15 -0.91 -2.31
H -2.72 -0.09 -0.86
H 2.28 -1.04 3.63
B 2.16 -0.93 1.70
H -1.03 1.77 1.16
H -0.75 1.08 -2.91
H -0.36 0.63 2.33
C 1.33 -0.45 0.48
O 1.87 -0.73 -0.74
C -2.35 0.06 -1.88
O 1.69 -0.71 2.95
H -3.15 0.53 -2.46
C -1.10 0.93 -1.89
C 0.02 0.32 -1.11

Structure: CCc1noc(B(O)O)c1C

23
C9H12O2
C 1.41 0.34 -1.65
C -0.03 1.28 1.79
C -3.06 1.94 0.36
H 0.75 -2.40 -1.66
H -1.03 -0.67 -0.89
H -0.54 1.71 -0.22
C 2.42 -2.68 -0.43
O 0.61 0.98 -2.28
O 0.68 0.52 2.41
H 1.75 -0.30 0.34
H -2.70 2.72 -0.30
C 1.40 -1.97 -0.90
H 2.48 0.35 -1.92
C 1.07 -0.57 -0.48
H -0.21 2.30 2.15
C -2.24 0.99 0.82
H -2.62 0.21 1.47
C -0.77 0.92 0.51
H -4.11 1.94 0.62
H 2.61 -3.69 -0.77
H 3.08 -2.28 0.33
C -0.38 -0.45 -0.04
H -0.57 -1.20 0.73

Structure: C=C[C@@H](C=O)C[C@@H](C=C)C=O

23
C9H12O2
C 0.42 -0.25 1.02
H -1.30 0.94 0.48
O -3.15 -0.17 -1.40
C -2.08 -0.29 -1.95
H 1.63 -0.27 -2.65
O 1.65 -2.10 0.11
C 0.06 0.89 -1.86
C 1.20 0.72 -2.53
C 1.02 1.00 3.10
H -0.23 -1.16 -1.48
H 0.28 -2.40 1.55
H 1.20 0.36 0.57
H -0.34 1.90 -1.74
H 1.81 1.53 2.58
H 1.74 1.55 -2.96
C -0.91 -0.05 0.26
C 0.82 -1.70 0.89
H -0.52 -0.41 3.02
C -0.74 -0.22 -1.25
H -1.66 -0.76 0.63
H -2.02 -0.45 -3.04
C 0.26 0.11 2.47
H 0.87 1.23 4.15

Structure: C=C[C@H](C=O)C[C@@H](C=C)C=O

17
C6H6N2O3
H 1.12 -0.55 1.22
C -0.13 0.35 -1.09
C 1.25 -0.12 -1.49
H -2.08 -0.70 1.06
H 1.46 1.17 1.31
C -0.43 0.71 0.39
O -1.52 -1.68 -1.60
C 0.67 0.43 1.40
C 0.11 0.45 2.75
O 2.26 0.40 -1.12
H -0.45 1.11 -1.79
O 1.25 -1.16 -2.33
H -0.83 1.71 0.53
C -1.17 -0.76 -0.91
H 0.35 -1.51 -2.44
N -0.40 0.47 3.79
N -1.47 -0.33 0.34

Structure: N#CC[C@@H]1NC(=O)[C@@H]1C(=O)O